Conformers of Nc1c(/C=N\O/C=N\O)csc1C(=O)Oc1cc[nH]n1, computed (gas phase, atoms numbered as in the SMILES, hydrogens last, machine-learned potential, ±0.4 kJ/mol)

| conformer | shape | ΔE (kJ/mol) |
| --- | --- | --- |
| 1 | H21-N1-C2-C3 -34°; C2-C3-C4-N5 173°; C4-N5-O6-C7 -179°; N5-O6-C7-N8 -178°; C7-N8-O9-H25 180°; hydrogen bond N1-H···O14 2.04 Å | 0.0 |
| 2 | H21-N1-C2-C3 -33°; C2-C3-C4-N5 174°; C4-N5-O6-C7 -179°; N5-O6-C7-N8 -178°; C7-N8-O9-H25 180°; hydrogen bond N1-H···O14 2.05 Å | 0.2 |
| 3 | H21-N1-C2-C3 -175°; C2-C3-C4-N5 29°; C4-N5-O6-C7 179°; N5-O6-C7-N8 171°; C7-N8-O9-H25 -179°; hydrogen bond N1-H···O14 2.03 Å | 1.0 |
| 4 | H21-N1-C2-C3 175°; C2-C3-C4-N5 -29°; C4-N5-O6-C7 -179°; N5-O6-C7-N8 -171°; C7-N8-O9-H25 179°; hydrogen bond N1-H···O14 2.03 Å | 1.1 |
| 5 | H21-N1-C2-C3 171°; C2-C3-C4-N5 -173°; C4-N5-O6-C7 180°; N5-O6-C7-N8 177°; C7-N8-O9-H25 -180° | 6.1 |